Computed electron affinities of radicals (isolated molecules, 298.15 K, ±0.03 eV):

| radical | anion | electron affinity (eV) |
| --- | --- | --- |
| C#CCC(=O)N(C)C[NH] | C#CCC(=O)N(C)C[NH-] | 1.691 |
| CC(=O)N[CH]C(=O)N(C)COC(C)=O | CC(=O)N[CH-]C(=O)N(C)COC(C)=O | 1.842 |
| [CH2]C(=O)NCC(=O)N(C)COC(C)=O | [CH2-]C(=O)NCC(=O)N(C)COC(C)=O | 1.871 |
| C#C[CH]C(=O)N(C)CN | C#C[CH-]C(=O)N(C)CN | 2.064 |
| [CH2]C(=O)OCN(C)C(=O)CNC(C)=O | [CH2-]C(=O)OCN(C)C(=O)CNC(C)=O | 2.478 |
| CC(=O)[N]CC(=O)N(C)COC(C)=O | CC(=O)[N-]CC(=O)N(C)COC(C)=O | 3.157 |
| O=Cc1nc([S])cc(-c2ccccc2)n1 | O=Cc1nc([S-])cc(-c2ccccc2)n1 | 3.464 |
| [C]#CCC(=O)N(C)CN | [C-]#CCC(=O)N(C)CN | 3.474 |